## Electron affinities of radicals, calculated (gas phase, 298.15 K, machine-learned potential, ±0.02 eV)

radical: anion | electron affinity (eV)
- CC1(O)SCCCC1[NH]: CC1(O)SCCCC1[NH-] | 1.693
- CC1([O])SCCCC1N: CC1([O-])SCCCC1N | 2.680
- CCC([O])=CC(F)(F)F: CCC([O-])=CC(F)(F)F | 2.757
- [C]#CC1CNCS1: [C-]#CC1CNCS1 | 3.196
- O=C(O)[CH]C(=O)OCO: O=C(O)[CH-]C(=O)OCO | 3.400
- [O]C(=O)CC(=O)OCO: O=C([O-])CC(=O)OCO | 3.978